Bonds broken and formed, computed (isolated molecules, 298.15 K, bond dissociation enthalpies in kcal/mol, ±0.5 kcal/mol):

CS(=O)(=O)C1=NCCO1 + ClCl (chlorine) -> CS(=O)(=O)C1=NC(Cl)CO1 + Cl (hydrogen chloride)
Broken: C-H in CS(=O)(=O)C1=NCCO1 87.1, Cl-Cl in ClCl (chlorine) 57.8
Formed: C-Cl in CS(=O)(=O)C1=NC(Cl)CO1 71.1, H-Cl in Cl (hydrogen chloride) 103.0
ΔH = 144.9 - 174.1 = -29.2 kcal/mol

CS(=O)C1=NCCO1 + ClCl (chlorine) -> Cl (hydrogen chloride) + CS(=O)C1=NCC(Cl)O1
Broken: H-C in CS(=O)C1=NCCO1 96.0, Cl-Cl in ClCl (chlorine) 57.8
Formed: H-Cl in Cl (hydrogen chloride) 103.0, C-Cl in CS(=O)C1=NCC(Cl)O1 81.6
ΔH = 153.8 - 184.6 = -30.8 kcal/mol

FC(F)(F)C1=NCCO1 + F (hydrogen fluoride) -> FF (fluorine) + FC(F)C1=NCCO1
Broken: F-C in FC(F)(F)C1=NCCO1 126.4, F-H in F (hydrogen fluoride) 136.3
Formed: F-F in FF (fluorine) 38.3, C-H in FC(F)C1=NCCO1 104.0
ΔH = 262.7 - 142.3 = 120.4 kcal/mol

FCC1=NCCO1 + [H][H] (hydrogen) -> CC1=NCCO1 + F (hydrogen fluoride)
Broken: C-F in FCC1=NCCO1 100.5, H-H in [H][H] (hydrogen) 104.1
Formed: C-H in CC1=NCCO1 94.8, F-H in F (hydrogen fluoride) 136.3
ΔH = 204.6 - 231.1 = -26.5 kcal/mol